Interaction energies, calculated (gas phase, molecules kept rigid in the shapes that they have in contact, zero with the same shapes far apart, ±0.4 kJ/mol):

CCl and CS(C)=O, Cl···S

distance (Å): energy (kJ/mol)
3.91: -12
4.11: -22
4.31: -25
4.51: -23
4.71: -21
5.01: -16
5.31: -12
5.81: -8
6.31: -5
7.31: -3
8.31: -1
10.31: -1

C[P@@H]O and CCO, H···O

1.41: -8
1.61: -31
1.81: -36
2.01: -33
2.21: -28
2.51: -21
2.81: -15
3.31: -9
3.81: -5
4.81: -2
5.81: -1
7.81: 0

CP and CP, P···P

3.61: -5
3.81: -8
4.01: -9
4.21: -8
4.41: -7
4.71: -6
5.01: -4
5.51: -2
6.01: -2
7.01: -1
8.01: 0
10.01: 0

NC=O and NC=O, H···O

1.45: -23
1.65: -59
1.85: -67
2.05: -63
2.25: -54
2.55: -42
2.85: -31
3.35: -20
3.85: -13
4.85: -6
5.85: -4
7.85: -2